Conformers, computed (gas phase, atoms numbered as in the SMILES, hydrogens last, from a machine-learned potential, ±0.1 kcal/mol)

**CN(C)[C@@H](O)/C=C/[S@](C)=O**

{"conformer": "1", "shape": "C1-N2-C4-O5 -71°; N2-C4-O5-H18 -43°; N2-C4-C6-C7 -120°; C6-C7-S8-C9 118°", "delta_e_kcal_per_mol": 0.00}
{"conformer": "2", "shape": "C1-N2-C4-O5 -60°; N2-C4-O5-H18 -69°; N2-C4-C6-C7 -132°; C6-C7-S8-C9 118°", "delta_e_kcal_per_mol": 0.37}
{"conformer": "3", "shape": "C1-N2-C4-O5 -52°; N2-C4-O5-H18 -71°; N2-C4-C6-C7 26°; C6-C7-S8-C9 118°", "delta_e_kcal_per_mol": 1.77}
{"conformer": "4", "shape": "C1-N2-C4-O5 -60°; N2-C4-O5-H18 176°; N2-C4-C6-C7 116°; C6-C7-S8-C9 117°", "delta_e_kcal_per_mol": 2.45}

**CN(C)/C=C/[C@@H](O)F**

{"conformer": "1", "shape": "C1-N2-C4-C5 -151°; C4-C5-C6-O7 -127°; C5-C6-O7-H18 42°", "delta_e_kcal_per_mol": 0.00}
{"conformer": "2", "shape": "C1-N2-C4-C5 9°; C4-C5-C6-O7 25°; C5-C6-O7-H18 49°", "delta_e_kcal_per_mol": 0.38}
{"conformer": "3", "shape": "C1-N2-C4-C5 8°; C4-C5-C6-O7 134°; C5-C6-O7-H18 178°", "delta_e_kcal_per_mol": 0.44}
{"conformer": "4", "shape": "C1-N2-C4-C5 -150°; C4-C5-C6-O7 113°; C5-C6-O7-H18 40°", "delta_e_kcal_per_mol": 0.77}
{"conformer": "5", "shape": "C1-N2-C4-C5 10°; C4-C5-C6-O7 7°; C5-C6-O7-H18 -174°", "delta_e_kcal_per_mol": 0.79}

18
CN(C)/C=C/[C@@H](O)F conformer 1, 0.00 kcal/mol
C 0.2991 -0.5358 2.3293
N 0.1190 -0.8637 0.9293
C -1.1182 -1.5388 0.6190
C 0.5747 0.0657 0.0248
C 0.0861 0.2975 -1.2053
C 0.7070 1.2806 -2.1411
O -0.2069 2.1979 -2.6279
F 1.7341 1.9551 -1.4916
H 1.2812 -0.0916 2.4728
H 0.2398 -1.4435 2.9263
H -0.4578 0.1696 2.6917
H -1.0350 -2.0413 -0.3426
H -1.9673 -0.8447 0.5754
H -1.3157 -2.2872 1.3827
H 1.4340 0.6290 0.3626
H -0.7703 -0.2317 -1.5976
H 1.1610 0.8187 -3.0162
H -0.7647 2.4640 -1.8915

18
CN(C)/C=C/[C@@H](O)F conformer 2, 0.38 kcal/mol
C 0.9669 -1.7078 -0.5647
N 0.0253 -1.1764 0.3932
C 0.3228 -1.4995 1.7745
C -0.4528 0.0940 0.1626
C -0.2725 0.8358 -0.9428
C -0.9402 2.1602 -1.1165
O -1.2810 2.7887 0.0625
F -0.0640 2.9709 -1.8378
H 1.8948 -1.1233 -0.6005
H 0.5227 -1.7107 -1.5581
H 1.2069 -2.7325 -0.2920
H -0.4709 -1.1195 2.4140
H 1.2748 -1.0686 2.1070
H 0.3724 -2.5801 1.8929
H -1.0651 0.4841 0.9669
H 0.3155 0.4928 -1.7809
H -1.8534 2.1159 -1.7080
H -0.5023 2.7759 0.6277

18
CN(C)/C=C/[C@@H](O)F conformer 3, 0.44 kcal/mol
C 0.6353 1.8631 0.5991
N -0.3998 0.8999 0.8934
C -1.7291 1.4602 1.0268
C -0.3117 -0.3235 0.2730
C 0.7101 -0.7881 -0.4626
C 0.6982 -2.1790 -0.9592
O 1.0535 -2.1963 -2.2976
F 1.6302 -2.9583 -0.2622
H 0.4906 2.7390 1.2271
H 0.6231 2.1755 -0.4524
H 1.6109 1.4359 0.8210
H -2.0823 1.9211 0.0969
H -2.4269 0.6752 1.3096
H -1.7271 2.2174 1.8084
H -1.1687 -0.9637 0.4519
H 1.5839 -0.1999 -0.7009
H -0.2632 -2.6675 -0.7834
H 1.0729 -3.1111 -2.5889

18
CN(C)/C=C/[C@@H](O)F conformer 4, 0.77 kcal/mol
C 0.4963 -1.5552 -1.8568
N -0.1949 -1.0344 -0.6940
C -0.2053 -1.9154 0.4500
C -0.0397 0.3096 -0.4479
C -0.0539 0.9265 0.7442
C 0.0132 2.4064 0.8321
O -1.1334 3.0086 1.3226
F 1.0747 2.7481 1.6696
H 0.3803 -0.8619 -2.6869
H 0.0581 -2.5096 -2.1416
H 1.5669 -1.7032 -1.6740
H -0.9873 -1.6106 1.1429
H 0.7530 -1.9133 0.9843
H -0.4179 -2.9275 0.1143
H 0.0709 0.9059 -1.3470
H -0.1206 0.3873 1.6801
H 0.2152 2.8691 -0.1317
H -1.4756 2.4695 2.0399